Calculated isomers of C17H15N5O2 (gas phase, 298.15 K, ±0.04 eV)

isomer	ΔH relative to the lowest isomer listed (eV)
O=C(Nc1ccccc1)n1nnnc1/C=C\[C@H](O)c1ccccc1	0.799
C#Cc1cccc(Cc2cc(OC)n(COc3cnnnc3)n2)c1	4.501
O=C(C[C@H](c1ncccn1)[C@H]1CCO1)c1ccc2nncnc2c1	1.742
C=Cc1c(NC(=O)c2ccc3ccncc3c2)nnc(N)c1OC	0.675
CCOc1ccnnc1/N=N/c1nccc2cccc(C(C)=O)c12	2.380
O=C(Nc1cccc2c1[C@H](O)CCC2)c1cnc2nnccc2n1	0.000